Enthalpies of homolysis, calculated (isolated molecules, 298.15 K, some bonds left out, ±2 kJ/mol)

CS(=O)(=O)C=CC(=O)OO

| bond | radicals formed | enthalpy of homolysis (kJ/mol) |
| --- | --- | --- |
| O-O | CS(=O)(=O)C=CC([O])=O + [OH] | 195.0 |
| C-S | [CH3] + O=C(C=C[S](=O)=O)OO | 305.5 |
| C-O | CS(=O)(=O)C=C[C]=O + [O]O | 318.4 |
| C-S | C[S](=O)=O + [CH]=CC(=O)OO | 331.2 |
| O-H | CS(=O)(=O)C=CC(=O)O[O] + [H] | 410.4 |
| C-H | [CH2]S(=O)(=O)C=CC(=O)OO + [H] | 436.7 |
| C-H | CS(=O)(=O)C=[C]C(=O)OO + [H] | 469.8 |
| C-H | CS(=O)(=O)[C]=CC(=O)OO + [H] | 476.0 |

COC(=O)C(O)C(=O)OCS

| bond | radicals formed | enthalpy of homolysis (kJ/mol) |
| --- | --- | --- |
| C-C | CO[C]=O + O=C([CH]O)OCS | 311.2 |
| C-C | COC(=O)[CH]O + O=[C]OCS | 314.1 |
| C-S | [CH2]OC(=O)C(O)C(=O)OC + [SH] | 314.6 |
| C-H | COC(=O)[C](O)C(=O)OCS + [H] | 344.2 |
| C-O | COC(=O)C(O)C([O])=O + [CH2]S | 354.0 |
| S-H | COC(=O)C(O)C(=O)OC[S] + [H] | 368.2 |
| C-O | COC(=O)[CH]C(=O)OCS + [OH] | 385.0 |
| C-H | COC(=O)C(O)C(=O)O[CH]S + [H] | 409.3 |
| C-O | COC(=O)C(O)[C]=O + [O]CS | 414.3 |
| C-O | C[O] + O=[C]C(O)C(=O)OCS | 420.7 |
| C-H | [CH2]OC(=O)C(O)C(=O)OCS + [H] | 421.1 |
| O-H | COC(=O)C([O])C(=O)OCS + [H] | 467.5 |

ClC=C(Cl)C1CC1

| bond | radicals formed | enthalpy of homolysis (kJ/mol) |
| --- | --- | --- |
| C-Cl | ClC=[C]C1CC1 + [Cl] | 379.0 |
| C-Cl | [Cl] + [CH]=C(Cl)C1CC1 | 394.2 |
| C-H | ClC=C(Cl)[C]1CC1 + [H] | 398.7 |
| C-H | ClC=C(Cl)C1[CH]C1 + [H] | 454.7 |
| C-H | Cl[C]=C(Cl)C1CC1 + [H] | 457.3 |
| C-C | Cl[C]=CCl + [CH]1CC1 | 462.4 |

NC(=O)COC(=O)NCO

| bond | radicals formed | enthalpy of homolysis (kJ/mol) |
| --- | --- | --- |
| C-C | N[C]=O + [CH2]OC(=O)NCO | 359.5 |
| C-O | [CH2]C(N)=O + [O]C(=O)NCO | 360.7 |
| C-H | NC(=O)[CH]OC(=O)NCO + [H] | 389.5 |
| C-O | [CH2]NC(=O)OCC(N)=O + [OH] | 390.1 |
| C-H | NC(=O)COC(=O)N[CH]O + [H] | 407.7 |
| C-N | [NH]C(=O)OCC(N)=O + [CH2]O | 413.0 |
| C-O | NC(=O)C[O] + O=[C]NCO | 413.6 |
| C-N | [NH2] + O=[C]COC(=O)NCO | 418.6 |
| C-N | NC(=O)CO[C]=O + [NH]CO | 433.4 |
| O-H | NC(=O)COC(=O)NC[O] + [H] | 452.5 |
| N-H | NC(=O)COC(=O)[N]CO + [H] | 456.9 |
| N-H | [NH]C(=O)COC(=O)NCO + [H] | 475.2 |

N#CC(O)CB(O)O

| bond | radicals formed | enthalpy of homolysis (kJ/mol) |
| --- | --- | --- |
| C-C | N#C[CH]O + [CH2]B(O)O | 316.8 |
| C-O | N#C[CH]CB(O)O + [OH] | 353.4 |
| C-H | N#C[C](O)CB(O)O + [H] | 356.2 |
| C-H | N#CC(O)[CH]B(O)O + [H] | 408.6 |
| C-B | [CH2]C(O)C#N + O[B]O | 447.8 |
| O-H | N#CC([O])CB(O)O + [H] | 455.8 |
| C-C | [C]#N + O[CH]CB(O)O | 470.7 |
| O-H | N#CC(O)CB([O])O + [H] | 483.2 |
| B-O | N#CC(O)C[B]O + [OH] | 626.3 |

OCC(CO)C(F)(F)F

| bond | radicals formed | enthalpy of homolysis (kJ/mol) |
| --- | --- | --- |
| C-C | [CH2]O + OC[CH]C(F)(F)F | 373.5 |
| C-H | O[CH]C(CO)C(F)(F)F + [H] | 397.0 |
| C-O | [OH] + [CH2]C(CO)C(F)(F)F | 398.0 |
| C-C | OC[CH]CO + F[C](F)F | 417.8 |
| C-H | OC[C](CO)C(F)(F)F + [H] | 419.0 |
| O-H | [O]CC(CO)C(F)(F)F + [H] | 445.4 |
| C-F | OCC(CO)[C](F)F + [F] | 532.8 |

COC(=O)C1CC(O)CO1

| bond | radicals formed | enthalpy of homolysis (kJ/mol) |
| --- | --- | --- |
| C-H | COC(=O)[C]1CC(O)CO1 + [H] | 363.5 |
| C-C | CO[C]=O + OC1C[CH]OC1 | 369.3 |
| C-H | COC(=O)C1CC(O)[CH]O1 + [H] | 394.1 |
| C-O | COC(=O)C1C[CH]CO1 + [OH] | 403.2 |
| C-H | COC(=O)C1C[C](O)CO1 + [H] | 413.6 |
| C-H | [CH2]OC(=O)C1CC(O)CO1 + [H] | 418.2 |
| C-H | COC(=O)C1[CH]C(O)CO1 + [H] | 420.2 |
| C-O | C[O] + O=[C]C1CC(O)CO1 | 424.1 |
| O-H | COC(=O)C1CC([O])CO1 + [H] | 453.3 |

NCc1cccc(C=CCC(N)=O)c1

| bond | radicals formed | enthalpy of homolysis (kJ/mol) |
| --- | --- | --- |
| C-C | [CH2]C=Cc1cccc(CN)c1 + N[C]=O | 292.3 |
| C-N | [NH2] + [CH2]c1cccc(C=CCC(N)=O)c1 | 311.7 |
| C-H | NCc1cccc(C=C[CH]C(N)=O)c1 + [H] | 332.0 |
| C-H | N[CH]c1cccc(C=CCC(N)=O)c1 + [H] | 340.6 |
| C-C | [CH2]N + NC(=O)CC=Cc1c[c]ccc1 | 404.2 |
| N-H | [NH]Cc1cccc(C=CCC(N)=O)c1 + [H] | 419.3 |
| C-C | [CH]=Cc1cccc(CN)c1 + [CH2]C(N)=O | 420.2 |
| C-N | NCc1cccc(C=CC[C]=O)c1 + [NH2] | 420.9 |
| C-H | NCc1cccc([C]=CCC(N)=O)c1 + [H] | 442.4 |
| C-H | NCc1cccc(C=[C]CC(N)=O)c1 + [H] | 455.0 |
| C-H | NCc1[c]c(C=CCC(N)=O)ccc1 + [H] | 462.7 |
| C-H | NCc1c[c]cc(C=CCC(N)=O)c1 + [H] | 471.1 |
| C-H | NCc1[c]ccc(C=CCC(N)=O)c1 + [H] | 472.6 |
| C-H | NCc1cc[c]c(C=CCC(N)=O)c1 + [H] | 473.5 |
| N-H | [NH]C(=O)CC=Cc1cccc(CN)c1 + [H] | 478.6 |
| C-C | NCc1c[c]ccc1 + [CH]=CCC(N)=O | 497.0 |